Computed tautomeric equilibria (isolated molecules, 298.15 K, ±0.02 eV)

{"tautomer_a": "OC=CCc1ccccc1", "tautomer_b": "O=CCCc1ccccc1", "delta_h_a_to_b_ev": -0.366, "delta_g_a_to_b_ev": -0.389}
{"tautomer_a": "[O-][N+](O)=CCCc1ccccc1", "tautomer_b": "O=[N+]([O-])CCCc1ccccc1", "delta_h_a_to_b_ev": -0.609, "delta_g_a_to_b_ev": -0.603}
{"tautomer_a": "[N-]=[N+]=NC(O)=CCBr", "tautomer_b": "[N-]=[N+]=NC(=O)CCBr", "delta_h_a_to_b_ev": -0.769, "delta_g_a_to_b_ev": -0.792}
{"tautomer_a": "[N-]=[N+]=NC(O)=CC=[N+]([O-])O", "tautomer_b": "[N-]=[N+]=NC(=O)CC[N+](=O)[O-]", "delta_h_a_to_b_ev": -0.820, "delta_g_a_to_b_ev": -0.842}
{"tautomer_a": "[N-]=[N+]=NC(O)=CC[N+](=O)[O-]", "tautomer_b": "[N-]=[N+]=NC(=O)CC[N+](=O)[O-]", "delta_h_a_to_b_ev": -0.707, "delta_g_a_to_b_ev": -0.729}
{"tautomer_a": "[N-]=[N+]=NC(=O)CC=[N+]([O-])O", "tautomer_b": "[N-]=[N+]=NC(=O)CC[N+](=O)[O-]", "delta_h_a_to_b_ev": -0.555, "delta_g_a_to_b_ev": -0.536}
{"tautomer_a": "C=C(C)CC(=O)NC", "tautomer_b": "C=C(C)CC(O)=NC", "delta_h_a_to_b_ev": 0.609, "delta_g_a_to_b_ev": 0.639}
{"tautomer_a": "C=C(C)C=C(O)NC", "tautomer_b": "C=C(C)CC(O)=NC", "delta_h_a_to_b_ev": -0.263, "delta_g_a_to_b_ev": -0.288}
{"tautomer_a": "C=CCC(=NC)OC(=C)O", "tautomer_b": "C=CCC(=NC)OC(C)=O", "delta_h_a_to_b_ev": -0.948, "delta_g_a_to_b_ev": -0.989}
{"tautomer_a": "C=CCC(=N)NC", "tautomer_b": "C=CCC(N)=NC", "delta_h_a_to_b_ev": 0.011, "delta_g_a_to_b_ev": 0.024}
{"tautomer_a": "C=CCC=C(NC)c1ccc(N)cc1", "tautomer_b": "C=CCCC(=NC)c1ccc(N)cc1", "delta_h_a_to_b_ev": -0.127, "delta_g_a_to_b_ev": -0.134}
{"tautomer_a": "C=CCCC(NC)=C1C=CC(=N)C=C1", "tautomer_b": "C=CCCC(=NC)c1ccc(N)cc1", "delta_h_a_to_b_ev": -0.824, "delta_g_a_to_b_ev": -0.826}
{"tautomer_a": "C=C(O)C=C(CCC)NC", "tautomer_b": "CCCC(CC(C)=O)=NC", "delta_h_a_to_b_ev": -0.545, "delta_g_a_to_b_ev": -0.601}
{"tautomer_a": "CCCC(C=C(C)O)=NC", "tautomer_b": "CCCC(CC(C)=O)=NC", "delta_h_a_to_b_ev": 0.140, "delta_g_a_to_b_ev": 0.089}
{"tautomer_a": "CCC=C(CC(C)=O)NC", "tautomer_b": "CCCC(CC(C)=O)=NC", "delta_h_a_to_b_ev": -0.108, "delta_g_a_to_b_ev": -0.139}
{"tautomer_a": "C=C(O)CC(CCC)=NC", "tautomer_b": "CCCC(CC(C)=O)=NC", "delta_h_a_to_b_ev": -0.412, "delta_g_a_to_b_ev": -0.444}
{"tautomer_a": "CCC=C(O)NC", "tautomer_b": "CCCC(O)=NC", "delta_h_a_to_b_ev": -0.493, "delta_g_a_to_b_ev": -0.499}
{"tautomer_a": "CCCC(=O)NC", "tautomer_b": "CCCC(O)=NC", "delta_h_a_to_b_ev": 0.591, "delta_g_a_to_b_ev": 0.618}
{"tautomer_a": "CN=C(C)C(=N)O", "tautomer_b": "CN=C(C)C(N)=O", "delta_h_a_to_b_ev": -0.648, "delta_g_a_to_b_ev": -0.683}
{"tautomer_a": "CN=C(C)C=C(O)O", "tautomer_b": "CN=C(C)CC(=O)O", "delta_h_a_to_b_ev": -0.444, "delta_g_a_to_b_ev": -0.483}
{"tautomer_a": "CNC(C)=CC(=O)O", "tautomer_b": "CN=C(C)CC(=O)O", "delta_h_a_to_b_ev": 0.240, "delta_g_a_to_b_ev": 0.208}